Computed positions (bohr), a relaxed molecule. Atoms in the order of the SMILES, hydrogens last

atom x y z
C1 3.703 1.423 2.475
N2 2.031 3.271 1.296
C3 0.140 2.479 0.033
C4 -0.583 -0.157 -0.394
C5 -2.622 -0.717 -1.759
N6 -3.357 -3.331 -2.191
O7 -2.066 -5.016 -1.284
O8 -5.264 -3.640 -3.463
H9 5.172 2.427 3.496
H10 2.690 0.223 3.809
H11 4.600 0.219 1.062
H12 -1.069 3.902 -0.826
H13 0.518 -1.689 0.388
H14 -3.892 0.605 -2.648

Bonds of each atom but hydrogen, with their lengths:
C1: N2 2.757, H9 2.051, H10 2.061, H11 2.062
N2: C1 2.757, C3 2.408
C3: N2 2.408, C4 2.767, H12 2.055
C4: C3 2.767, C5 2.517, H13 2.042
C5: C4 2.517, N6 2.750, H14 2.037
N6: C5 2.750, O7 2.308, O8 2.313
O7: N6 2.308
O8: N6 2.313

Double bonds: N2=C3, C4=C5, N6=O7

N2=C3 Z: C1 and C4 on the same side
C4=C5 E: C3 and N6 on opposite sides

SMILES: C/N=C\C=C\[N+](=O)[O-]